Calculated bond dissociation enthalpies of CC(=O)Oc1cnccc1[N+](=O)[O-] (isolated molecules, 298.15 K, machine-learned potential, ±0.6 kcal/mol)

bond: radicals formed; bond dissociation enthalpy (kcal/mol)
C-H: CC(=O)Oc1cnc[c]c1[N+](=O)[O-] + [H] (hydrogen atom); 115.2
C-H: CC(=O)Oc1cn[c]cc1[N+](=O)[O-] + [H] (hydrogen atom); 109.2
C-H: CC(=O)Oc1[c]nccc1[N+](=O)[O-] + [H] (hydrogen atom); 108.8
C-O: CC([O])=O + O=[N+]([O-])c1[c]cncc1; 98.8
C-H: [CH2]C(=O)Oc1cnccc1[N+](=O)[O-] + [H] (hydrogen atom); 98.5
C-C: [CH3] (methyl radical) + O=[C]Oc1cnccc1[N+](=O)[O-]; 97.2
C-O: C[C]=O (acetyl radical) + [O]c1cnccc1[N+](=O)[O-]; 79.7
C-N: CC(=O)Oc1[c]ccnc1 + O=[N+][O-]; 67.7